# Effects of one substituent (calculated, gas phase, 298.15 K, ±2 kJ/mol)

## Bond dissociation enthalpy

{"substituent": "4-fluorophenyl", "molecule": "C#Cc1cc(-c2ccc(F)cc2)n[nH]1", "product": "C#CC1=CC(c2ccc(F)cc2)=N[N]1 + [H]", "bond_dissociation_enthalpy_kj_per_mol": 415}
{"substituent": "benzyl", "molecule": "C#Cc1cc(Cc2ccccc2)n[nH]1", "product": "C#CC1=CC(Cc2ccccc2)=N[N]1 + [H]", "bond_dissociation_enthalpy_kj_per_mol": 428}
{"substituent": "isopropyl", "molecule": "C#Cc1cc(C(C)C)n[nH]1", "product": "C#CC1=CC(C(C)C)=N[N]1 + [H]", "bond_dissociation_enthalpy_kj_per_mol": 429}
{"substituent": "chloro", "molecule": "C#Cc1cc(Cl)n[nH]1", "product": "C#CC1=CC(Cl)=N[N]1 + [H]", "bond_dissociation_enthalpy_kj_per_mol": 429}
{"substituent": "hydroxymethyl", "molecule": "C#Cc1cc(CO)n[nH]1", "product": "C#CC1=CC(CO)=N[N]1 + [H]", "bond_dissociation_enthalpy_kj_per_mol": 433}
{"substituent": "H", "molecule": "C#Cc1ccn[nH]1", "product": "C#CC1=CC=N[N]1 + [H]", "bond_dissociation_enthalpy_kj_per_mol": 440}
{"substituent": "cyano", "molecule": "C#Cc1cc(C#N)n[nH]1", "product": "C#CC1=CC(C#N)=N[N]1 + [H]", "bond_dissociation_enthalpy_kj_per_mol": 442}
{"substituent": "trifluoromethyl", "molecule": "C#Cc1cc(C(F)(F)F)n[nH]1", "product": "C#CC1=CC(C(F)(F)F)=N[N]1 + [H]", "bond_dissociation_enthalpy_kj_per_mol": 446}

## Oxime formation with NO

{"substituent": "cyclopropyl", "molecule": "COP(=O)(CC(=O)CC1CC1)OC", "product": "COP(=O)(CC(CC1CC1)=NO)OC + O", "reaction_enthalpy_kj_per_mol": -49}
{"substituent": "vinyl", "molecule": "C=CCC(=O)CP(=O)(OC)OC", "product": "C=CCC(CP(=O)(OC)OC)=NO + O", "reaction_enthalpy_kj_per_mol": -49}
{"substituent": "H", "molecule": "COP(=O)(CC(C)=O)OC", "product": "COP(=O)(CC(C)=NO)OC + O", "reaction_enthalpy_kj_per_mol": -46}
{"substituent": "methylthio", "molecule": "COP(=O)(CC(=O)CSC)OC", "product": "COP(=O)(CC(CSC)=NO)OC + O", "reaction_enthalpy_kj_per_mol": -45}
{"substituent": "mercapto", "molecule": "COP(=O)(CC(=O)CS)OC", "product": "COP(=O)(CC(CS)=NO)OC + O", "reaction_enthalpy_kj_per_mol": -43}
{"substituent": "benzyl", "molecule": "COP(=O)(CC(=O)CCc1ccccc1)OC", "product": "COP(=O)(CC(CCc1ccccc1)=NO)OC + O", "reaction_enthalpy_kj_per_mol": -41}
{"substituent": "tert-butyl", "molecule": "COP(=O)(CC(=O)CC(C)(C)C)OC", "product": "COP(=O)(CC(CC(C)(C)C)=NO)OC + O", "reaction_enthalpy_kj_per_mol": -41}
{"substituent": "acetamido", "molecule": "COP(=O)(CC(=O)CNC(C)=O)OC", "product": "COP(=O)(CC(CNC(C)=O)=NO)OC + O", "reaction_enthalpy_kj_per_mol": -41}

## Proton affinity

{"substituent": "formyl", "molecule": "O=Cc1coc(Br)n1", "product": "O=Cc1coc(Br)[nH+]1", "proton_affinity_kj_per_mol": 852}
{"substituent": "hydroxy", "molecule": "Oc1coc(Br)n1", "product": "Oc1coc(Br)[nH+]1", "proton_affinity_kj_per_mol": 857}
{"substituent": "ethynyl", "molecule": "C#Cc1coc(Br)n1", "product": "C#Cc1coc(Br)[nH+]1", "proton_affinity_kj_per_mol": 868}
{"substituent": "acetoxy", "molecule": "CC(=O)Oc1coc(Br)n1", "product": "CC(=O)Oc1coc(Br)[nH+]1", "proton_affinity_kj_per_mol": 872}
{"substituent": "vinyl", "molecule": "C=Cc1coc(Br)n1", "product": "C=Cc1coc(Br)[nH+]1", "proton_affinity_kj_per_mol": 878}
{"substituent": "acetamido", "molecule": "CC(=O)Nc1coc(Br)n1", "product": "CC(=O)Nc1coc(Br)[nH+]1", "proton_affinity_kj_per_mol": 888}
{"substituent": "dimethylamino", "molecule": "CN(C)c1coc(Br)n1", "product": "CN(C)c1coc(Br)[nH+]1", "proton_affinity_kj_per_mol": 892}
{"substituent": "aminomethyl", "molecule": "NCc1coc(Br)n1", "product": "NCc1coc(Br)[nH+]1", "proton_affinity_kj_per_mol": 905}